## Bond lengths and angles (calculated, gas phase, atoms numbered as in the SMILES, hydrogens last)

### CCOCc1cnc(NC(=O)c2ncns2)cn1

bond: length (Å)
- C1-C2: 1.508
- C2-O3: 1.415
- O3-C4: 1.405
- C4-C5: 1.499
- C5:C6: 1.390
- C6:N7: 1.333
- N7:C8: 1.328
- C8-N9: 1.397
- N9-C10: 1.355
- C10=O11: 1.217
- C10-C12: 1.490
- C12:N13: 1.311
- N13:C14: 1.362
- C14:N15: 1.316
- N15:S16: 1.643
- C8:C17: 1.400
- C17:N18: 1.329
- N18:C5: 1.334
- S16:C12: 1.701

angle: value (degrees)
- C1-C2-O3: 108.4
- C2-O3-C4: 111.7
- O3-C4-C5: 109.6
- C4-C5-C6: 122.8
- C4-C5-N18: 116.1
- C6-C5-N18: 121.1
- C5-C6-N7: 121.7
- C6-N7-C8: 116.8
- N7-C8-N9: 113.6
- N7-C8-C17: 122.2
- N9-C8-C17: 124.2
- C8-N9-C10: 127.9
- N9-C10-O11: 126.7
- N9-C10-C12: 112.7

### CP(C)C1=C[C@@H]1c1ccncc1

bond: length (Å)
- C1-P2: 1.836
- P2-C3: 1.835
- P2-C4: 1.781
- C4=C5: 1.300
- C5-C6: 1.495
- C6-C7: 1.486
- C7:C8: 1.392
- C8:C9: 1.389
- C9:N10: 1.335
- N10:C11: 1.337
- C11:C12: 1.388
- C6-C4: 1.525
- C12:C7: 1.394

angle: value (degrees)
- C1-P2-C3: 100.9
- C1-P2-C4: 98.6
- C3-P2-C4: 99.8
- P2-C4-C5: 155.6
- P2-C4-C6: 140.7
- C5-C4-C6: 63.3
- C4-C5-C6: 65.7
- C5-C6-C7: 121.7
- C5-C6-C4: 51.0
- C7-C6-C4: 119.4
- C6-C7-C8: 120.6
- C6-C7-C12: 122.5
- C8-C7-C12: 116.9
- C7-C8-C9: 119.5

### CCc1ncccc1-c1ccc(C#N)cc1

bond: length (Å)
- C1-C2: 1.527
- C2-C3: 1.505
- C3:N4: 1.340
- N4:C5: 1.331
- C5:C6: 1.389
- C6:C7: 1.384
- C7:C8: 1.396
- C8-C9: 1.481
- C9:C10: 1.397
- C10:C11: 1.387
- C11:C12: 1.395
- C12-C13: 1.434
- C13#N14: 1.158
- C12:C15: 1.396
- C15:C16: 1.386
- C8:C3: 1.405
- C16:C9: 1.398

angle: value (degrees)
- C1-C2-C3: 111.9
- C2-C3-N4: 114.4
- C2-C3-C8: 123.6
- N4-C3-C8: 121.9
- C3-N4-C5: 119.0
- N4-C5-C6: 123.4
- C5-C6-C7: 117.9
- C6-C7-C8: 119.8
- C7-C8-C9: 118.8
- C7-C8-C3: 118.0
- C9-C8-C3: 123.2
- C8-C9-C10: 119.8
- C8-C9-C16: 121.5
- C10-C9-C16: 118.7

### C[Si](C)(C)N(N)[C@@H]1OCC[C@@H]2CSCC[C@@H]21

bond: length (Å)
- C1-Si2: 1.866
- Si2-C3: 1.869
- Si2-C4: 1.859
- Si2-N5: 1.743
- N5-N6: 1.433
- N5-C7: 1.442
- C7-O8: 1.423
- O8-C9: 1.415
- C9-C10: 1.513
- C10-C11: 1.527
- C11-C12: 1.533
- C12-S13: 1.801
- S13-C14: 1.820
- C14-C15: 1.538
- C15-C16: 1.524
- C16-C7: 1.536
- C16-C11: 1.544

angle: value (degrees)
- C1-Si2-C3: 109.7
- C1-Si2-C4: 110.0
- C1-Si2-N5: 111.9
- C3-Si2-C4: 109.9
- C3-Si2-N5: 107.4
- C4-Si2-N5: 108.0
- Si2-N5-N6: 108.8
- Si2-N5-C7: 123.5
- N6-N5-C7: 116.5
- N5-C7-O8: 108.0
- N5-C7-C16: 115.0
- O8-C7-C16: 113.1
- C7-O8-C9: 111.8
- O8-C9-C10: 110.2

### C[Si](C)(C)N(N)[C@@H]1OCC[C@@H]2CSCC[C@H]21

bond: length (Å)
- C1-Si2: 1.868
- Si2-C3: 1.864
- Si2-C4: 1.860
- Si2-N5: 1.745
- N5-N6: 1.430
- N5-C7: 1.426
- C7-O8: 1.430
- O8-C9: 1.416
- C9-C10: 1.514
- C10-C11: 1.526
- C11-C12: 1.530
- C12-S13: 1.820
- S13-C14: 1.803
- C14-C15: 1.523
- C15-C16: 1.541
- C16-C7: 1.530
- C16-C11: 1.531

angle: value (degrees)
- C1-Si2-C3: 109.8
- C1-Si2-C4: 110.6
- C1-Si2-N5: 107.0
- C3-Si2-C4: 109.9
- C3-Si2-N5: 111.8
- C4-Si2-N5: 107.7
- Si2-N5-N6: 109.9
- Si2-N5-C7: 123.5
- N6-N5-C7: 115.7
- N5-C7-O8: 108.8
- N5-C7-C16: 112.9
- O8-C7-C16: 111.7
- C7-O8-C9: 111.7
- O8-C9-C10: 110.6

### C[Si](C)(C)N(N)[C@@H]1OCC[C@H]2CSCC[C@@H]21

bond: length (Å)
- C1-Si2: 1.859
- Si2-C3: 1.865
- Si2-C4: 1.869
- Si2-N5: 1.747
- N5-N6: 1.434
- N5-C7: 1.430
- C7-O8: 1.429
- O8-C9: 1.421
- C9-C10: 1.534
- C10-C11: 1.522
- C11-C12: 1.521
- C12-S13: 1.807
- S13-C14: 1.808
- C14-C15: 1.523
- C15-C16: 1.526
- C16-C7: 1.553
- C16-C11: 1.534

angle: value (degrees)
- C1-Si2-C3: 110.1
- C1-Si2-C4: 110.2
- C1-Si2-N5: 107.7
- C3-Si2-C4: 109.4
- C3-Si2-N5: 111.8
- C4-Si2-N5: 107.6
- Si2-N5-N6: 108.4
- Si2-N5-C7: 123.1
- N6-N5-C7: 115.6
- N5-C7-O8: 108.9
- N5-C7-C16: 116.2
- O8-C7-C16: 110.0
- C7-O8-C9: 111.8
- O8-C9-C10: 112.0